Calculated conformers (gas phase, atoms numbered as in the SMILES, hydrogens last, machine-learned potential, ±0.004 eV)

COC(=O)[C@H]1CCC[C@H](C#N)C1:

conformer: shape, energy above the lowest (eV)
1: C1-O2-C3-O4 0°; O2-C3-C5-C6 74°; C3 on C5 equatorial; C10 on C9 axial, 0.000
2: C1-O2-C3-O4 0°; O2-C3-C5-C6 60°; C3 on C5 axial; C10 on C9 equatorial, 0.014
3: C1-O2-C3-O4 -1°; O2-C3-C5-C6 164°; C3 on C5 equatorial; C10 on C9 axial, 0.017
4: C1-O2-C3-O4 1°; O2-C3-C5-C6 -168°; C3 on C5 axial; C10 on C9 equatorial, 0.036
5: C1-O2-C3-O4 1°; O2-C3-C5-C6 -164°; C3 on C5 axial; C10 on C9 equatorial, 0.036

COC(=O)[C@H]1CCC[C@H](C(=O)OO)C1:

1: C1-O2-C3-O4 -1°; O2-C3-C5-C6 55°; C8-C9-C10-O11 -77°; C9-C10-O12-O13 -177°; C10-O12-O13-H26 -1°; C3 on C5 axial; C10 on C9 equatorial; hydrogen bond O13-H···O11 1.83 Å, 0.000
2: C1-O2-C3-O4 0°; O2-C3-C5-C6 51°; C8-C9-C10-O11 -73°; C9-C10-O12-O13 -177°; C10-O12-O13-H26 -1°; C3 on C5 axial; C10 on C9 equatorial; hydrogen bond O13-H···O11 1.83 Å, 0.001
3: C1-O2-C3-O4 0°; O2-C3-C5-C6 172°; C8-C9-C10-O11 -103°; C9-C10-O12-O13 -177°; C10-O12-O13-H26 -2°; C3 on C5 equatorial; C10 on C9 axial; hydrogen bond O13-H···O11 1.83 Å, 0.053
4: C1-O2-C3-O4 -1°; O2-C3-C5-C6 159°; C8-C9-C10-O11 -34°; C9-C10-O12-O13 177°; C10-O12-O13-H26 2°; C3 on C5 equatorial; C10 on C9 axial; hydrogen bond O13-H···O11 1.83 Å, 0.063

COC(=O)[C@H]1CCC[C@H](C(C)(C)C)C1:

1: C1-O2-C3-O4 0°; O2-C3-C5-C6 -172°; C8-C9-C10-C11 55°; C3 on C5 axial; C10 on C9 equatorial, 0.000
2: C1-O2-C3-O4 0°; O2-C3-C5-C6 -171°; C8-C9-C10-C11 178°; C3 on C5 axial; C10 on C9 equatorial, 0.001
3: C1-O2-C3-O4 0°; O2-C3-C5-C6 47°; C8-C9-C10-C11 59°; C3 on C5 axial; C10 on C9 equatorial, 0.007
4: C1-O2-C3-O4 -1°; O2-C3-C5-C6 151°; C8-C9-C10-C11 -47°; C3 on C5 equatorial; C10 on C9 axial, 0.187
5: C1-O2-C3-O4 1°; O2-C3-C5-C6 67°; C8-C9-C10-C11 -71°, 0.188